**Bonds broken and formed, calculated (isolated molecules, 298.15 K, bond dissociation enthalpies in kJ/mol, ±1.9 kJ/mol)**

CC(C)C=CN + hydrogen peroxide (OO) -> methanol (CO) + CC(O)C=CN: ΔH -208 kJ/mol
  broken: C-C in CC(C)C=CN 304, O-O in hydrogen peroxide (OO) 210
  formed: C-O in methanol (CO) 384, C-O in CC(O)C=CN 338